Isomers, calculated (isolated molecules, 298.15 K, machine-learned potential, ±0.9 kJ/mol):

C14H14O3:

isomer: enthalpy above the lowest of these (kJ/mol)
CC#CCC(=O)/C=C(\O)c1ccc(OC)cc1: 0.0
CC#CCC(=O)/C=C(/O)c1ccc(OC)cc1: 59.0

C7H14O2:

COC/C=C(/C)CCO: 0.0
COC/C=C(\C)CCO: 10.1

C7H6F2O2:

C#C[C@@H]1C(=O)OC[C@H]1C(F)F: 0.0
C#C[C@@H]1C(=O)OC[C@@H]1C(F)F: 2.5